Isomers, calculated (isolated molecules, 298.15 K):

C7H13O3P (±0.2 kcal/mol):

| isomer | relative enthalpy (kcal/mol) |
| --- | --- |
| CC(=O)OCO/C=C/P(C)C | 0.0 |
| CC(=O)OCO/C=C\P(C)C | 1.6 |

C12H13NO4 (±0.3 kcal/mol):

| isomer | relative enthalpy (kcal/mol) |
| --- | --- |
| O=C(O)CCC(=O)O/N=C/Cc1ccccc1 | 0.0 |
| O=C(O)CCC(=O)O/N=C\Cc1ccccc1 | 0.3 |

C5H6O4 (±0.19 kcal/mol):

| isomer | relative enthalpy (kcal/mol) |
| --- | --- |
| O=C[C@@H](O)/C=C/C(=O)O | 0.7 |
| O=C[C@@H](O)/C=C\C(=O)O | 0.0 |

C11H9ClF3NO2 (±0.3 kcal/mol):

| isomer | relative enthalpy (kcal/mol) |
| --- | --- |
| O=C(CCCl)O/N=C\c1ccc(C(F)(F)F)cc1 | 3.1 |
| O=C(CCCl)O/N=C/c1ccc(C(F)(F)F)cc1 | 0.0 |

C4H6F3N (±0.4 kcal/mol):

| isomer | relative enthalpy (kcal/mol) |
| --- | --- |
| CCC(=N)C(F)(F)F | 4.7 |
| CC(=N)CC(F)(F)F | 0.0 |

C7H13NO (±0.19 kcal/mol):

| isomer | relative enthalpy (kcal/mol) |
| --- | --- |
| N/C=C/[C@@H](O)C1CCC1 | 0.6 |
| N/C=C\[C@@H](O)C1CCC1 | 0.0 |

C4H7NO4S (±0.2 kcal/mol):

| isomer | relative enthalpy (kcal/mol) |
| --- | --- |
| C[S@@](=O)C[C@H](N=O)C(=O)O | 0.0 |
| C[S@@](=O)C[C@@H](N=O)C(=O)O | 0.3 |

C7H13N3 (±0.5 kcal/mol):

| isomer | relative enthalpy (kcal/mol) |
| --- | --- |
| CCc1cc(N(C)C)[nH]n1 | 17.1 |
| CC(C)(C)c1cc(N)[nH]n1 | 2.3 |
| CC(C)(C)c1cc(N)n[nH]1 | 0.0 |
| CC(C)c1cc(CN)[nH]n1 | 5.2 |